Calculated acidities (isolated molecules, 298.15 K, ±2 kJ/mol):

COC(=O)c1cccc(NC(=O)CNC(C)=O)c1:

ion formed	atom	deprotonation enthalpy (kJ/mol)
COC(=O)c1cccc([N-]C(=O)CNC(C)=O)c1	N	1404.4
COC(=O)c1cccc(NC(=O)C[N-]C(C)=O)c1	N	1420.7
COC(=O)c1cccc(NC(=O)[CH-]NC(C)=O)c1	C	1483.7
[CH2-]C(=O)NCC(=O)Nc1cccc(C(=O)OC)c1	C	1493.0

COC(=O)c1cccc(NC(=O)CSC)c1:

ion formed	atom	deprotonation enthalpy (kJ/mol)
COC(=O)c1cccc([N-]C(=O)CSC)c1	N	1432.1
COC(=O)c1cccc(NC(=O)[CH-]SC)c1	C	1471.5

COC(=O)c1cccc(NC(=O)C[N+](=O)[O-])c1:

ion formed	atom	deprotonation enthalpy (kJ/mol)
COC(=O)c1cccc(NC(=O)[CH-][N+](=O)[O-])c1	C	1349.0
COC(=O)c1cccc([N-]C(=O)C[N+](=O)[O-])c1	N	1385.8

COCC(=O)Nc1cccc(Br)c1:

ion formed	atom	deprotonation enthalpy (kJ/mol)
COCC(=O)[N-]c1cccc(Br)c1	N	1433.5
CO[CH-]C(=O)Nc1cccc(Br)c1	C	1522.0

COCC(=O)Nc1cccc(C#N)c1:

ion formed	atom	deprotonation enthalpy (kJ/mol)
COCC(=O)[N-]c1cccc(C#N)c1	N	1414.8
CO[CH-]C(=O)Nc1cccc(C#N)c1	C	1505.4

COCC(=O)Nc1cccc(C(=O)OC)c1:

ion formed	atom	deprotonation enthalpy (kJ/mol)
COCC(=O)[N-]c1cccc(C(=O)OC)c1	N	1440.3
CO[CH-]C(=O)Nc1cccc(C(=O)OC)c1	C	1527.9

COCC(=O)Nc1cccc(C(C)=O)c1:

ion formed	atom	deprotonation enthalpy (kJ/mol)
COCC(=O)[N-]c1cccc(C(C)=O)c1	N	1431.6
[CH2-]C(=O)c1cccc(NC(=O)COC)c1	C	1504.4
CO[CH-]C(=O)Nc1cccc(C(C)=O)c1	C	1518.3

COCC(=O)Nc1cccc(C)c1:

ion formed	atom	deprotonation enthalpy (kJ/mol)
COCC(=O)[N-]c1cccc(C)c1	N	1459.9
CO[CH-]C(=O)Nc1cccc(C)c1	C	1544.6

COCC(=O)Nc1cccc(C2CC2)c1:

ion formed	atom	deprotonation enthalpy (kJ/mol)
COCC(=O)[N-]c1cccc(C2CC2)c1	N	1458.5
CO[CH-]C(=O)Nc1cccc(C2CC2)c1	C	1546.3

COCC(=O)Nc1cccc(CN)c1:

ion formed	atom	deprotonation enthalpy (kJ/mol)
COCC(=O)[N-]c1cccc(CN)c1	N	1450.5
CO[CH-]C(=O)Nc1cccc(CN)c1	C	1536.4
COCC(=O)Nc1cccc(C[NH-])c1	N	1618.5

COCC(=O)Nc1cccc(CO)c1:

ion formed	atom	deprotonation enthalpy (kJ/mol)
COCC(=O)[N-]c1cccc(CO)c1	N	1443.9
COCC(=O)Nc1cccc(C[O-])c1	O	1528.1
CO[CH-]C(=O)Nc1cccc(CO)c1	C	1532.9

COCC(=O)Nc1cccc(F)c1:

ion formed	atom	deprotonation enthalpy (kJ/mol)
COCC(=O)[N-]c1cccc(F)c1	N	1440.7
CO[CH-]C(=O)Nc1cccc(F)c1	C	1527.6